Calculated isomers (gas phase, 298.15 K):

**C8H12N2O (±2 kJ/mol)**

isomer,ΔH relative to the lowest isomer listed (kJ/mol)
C=C[C@H](CN)OC/C=C/C#N,167
CCOc1ccc(NN)cc1,106
COc1ccncc1N(C)C,85
CC(C)c1cnc(CO)cn1,0

**C10H18OSSi (±1 kJ/mol)**

isomer,ΔH relative to the lowest isomer listed (kJ/mol)
C=C[C@H](S/C=C/[C@H]1CO1)[Si](C)(C)C,3
C=C[C@H](S/C=C\[C@@H]1CO1)[Si](C)(C)C,1
C=C[C@H](S/C=C\[C@H]1CO1)[Si](C)(C)C,0
C=C[C@H](S/C=C/[C@@H]1CO1)[Si](C)(C)C,2

**C12H8N6O3 (±1.3 kJ/mol)**

isomer,ΔH relative to the lowest isomer listed (kJ/mol)
O=C(Nc1ccncn1)c1ccnc2onc(/C=N\O)c12,2
O=C(Nc1ccncn1)c1ccnc2onc(/C=N/O)c12,0

**C10H20O (±0.9 kJ/mol)**

isomer,ΔH relative to the lowest isomer listed (kJ/mol)
CO[C@@H]1CC[C@H](C(C)C)CC1,0
CO[C@@H]1CC[C@@H](C(C)C)CC1,0

**C6H7NO3 (±1.9 kJ/mol)**

isomer,ΔH relative to the lowest isomer listed (kJ/mol)
C=CC(=O)CC(=O)C(N)=O,59
COc1ccc(C(=O)O)[nH]1,23
CCc1nc(C(=O)O)co1,0
N#C[C@H]1CO[C@H](C(=O)O)C1,49

**C10H16N4O2 (±1.1 kJ/mol)**

isomer,ΔH relative to the lowest isomer listed (kJ/mol)
CN(C)[C@H]1CCC[C@H]1NC(=O)c1cnno1,0
CN(C)[C@H]1CCC[C@@H]1NC(=O)c1cnno1,11